# Calculated conformers (gas phase, atoms numbered as in the SMILES, hydrogens last, ±0.1 kcal/mol)

## C[Si](C)(C)C[Si](C)(C)[C@@H]1OCC[C@]2(O)CCC[C@H]12

conformer	shape	relative energy (kcal/mol)
1	C1-Si2-C5-Si6 -81°; Si2-C5-Si6-C7 170°; C5-Si6-C9-O10 -72°; C12-C13-O14-H41 179°; Si6 on C9 equatorial; O14 on C13 axial; C15 on C13 equatorial; C17 on C18 axial	0.00
2	C1-Si2-C5-Si6 87°; Si2-C5-Si6-C7 -177°; C5-Si6-C9-O10 50°; C12-C13-O14-H41 178°; Si6 on C9 equatorial; O14 on C13 axial; C15 on C13 equatorial; C17 on C18 axial	0.13
3	C1-Si2-C5-Si6 78°; Si2-C5-Si6-C7 -166°; C5-Si6-C9-O10 171°; C12-C13-O14-H41 -58°; Si6 on C9 equatorial; O14 on C13 axial; C15 on C13 equatorial; C17 on C18 axial	0.68
4	C1-Si2-C5-Si6 45°; Si2-C5-Si6-C7 49°; C5-Si6-C9-O10 174°; C12-C13-O14-H41 179°; Si6 on C9 equatorial; O14 on C13 axial; C15 on C13 equatorial; C17 on C18 axial	0.77
5	C1-Si2-C5-Si6 -45°; Si2-C5-Si6-C7 77°; C5-Si6-C9-O10 -66°; C12-C13-O14-H41 -59°; Si6 on C9 equatorial; O14 on C13 axial; C15 on C13 equatorial; C17 on C18 axial	1.39

## C[Si](C)(C)C[Si](C)(C)c1cnncn1

conformer	shape	relative energy (kcal/mol)
1	C1-Si2-C5-Si6 44°; Si2-C5-Si6-C7 174°; C5-Si6-C9-C10 133°	0.00
2	C1-Si2-C5-Si6 167°; Si2-C5-Si6-C7 -75°; C5-Si6-C9-C10 87°	0.37
3	C1-Si2-C5-Si6 -76°; Si2-C5-Si6-C7 49°; C5-Si6-C9-C10 4°	0.58
4	C1-Si2-C5-Si6 166°; Si2-C5-Si6-C7 49°; C5-Si6-C9-C10 -179°	1.42

## C[Si](C)(C)C[Si](C)(C)c1nccc2cc(C(N)=O)ccc12

conformer	shape	relative energy (kcal/mol)
1	C1-Si2-C5-Si6 -168°; Si2-C5-Si6-C7 73°; C5-Si6-C9-N10 114°; C14-C15-C16-N17 -21°; C15-C16-N17-H42 -22°	0.00
2	C1-Si2-C5-Si6 -171°; Si2-C5-Si6-C7 -168°; C5-Si6-C9-N10 115°; C14-C15-C16-N17 20°; C15-C16-N17-H42 22°	0.02
3	C1-Si2-C5-Si6 71°; Si2-C5-Si6-C7 -169°; C5-Si6-C9-N10 113°; C14-C15-C16-N17 -161°; C15-C16-N17-H42 21°	0.28
4	C1-Si2-C5-Si6 -50°; Si2-C5-Si6-C7 -58°; C5-Si6-C9-N10 -119°; C14-C15-C16-N17 -22°; C15-C16-N17-H42 -22°	0.41
5	C1-Si2-C5-Si6 -165°; Si2-C5-Si6-C7 -44°; C5-Si6-C9-N10 7°; C14-C15-C16-N17 22°; C15-C16-N17-H42 22°	1.08

## C[Si](C)(C)C[Si@@](C)(CCl)[C@@]1(B(O)O)SCCc2c(Cl)nnnc21

conformer	shape	relative energy (kcal/mol)
1	C1-Si2-C5-Si6 -162°; Si2-C5-Si6-C7 -51°; C5-Si6-C8-Cl9 46°; C5-Si6-C10-B11 55°; Si6-C10-B11-O12 -81°; hydrogen bond O12-H···N22 1.95 Å	0.00
2	C1-Si2-C5-Si6 -36°; Si2-C5-Si6-C7 -52°; C5-Si6-C8-Cl9 34°; C5-Si6-C10-B11 -66°; Si6-C10-B11-O12 86°	3.88
3	C1-Si2-C5-Si6 -9°; Si2-C5-Si6-C7 34°; C5-Si6-C8-Cl9 44°; C5-Si6-C10-B11 -79°; Si6-C10-B11-O12 -85°; hydrogen bond O12-H···N22 2.05 Å	4.44
4	C1-Si2-C5-Si6 44°; Si2-C5-Si6-C7 -73°; C5-Si6-C8-Cl9 61°; C5-Si6-C10-B11 -72°; Si6-C10-B11-O12 67°	7.18

## C[Si](C)(C)C[Si@@](C)(CCl)[C@]1(B(O)O)SCCc2c(Cl)nnnc21

conformer	shape	relative energy (kcal/mol)
1	C1-Si2-C5-Si6 -81°; Si2-C5-Si6-C7 -67°; C5-Si6-C8-Cl9 59°; C5-Si6-C10-B11 -34°; Si6-C10-B11-O12 -105°; hydrogen bond O13-H···N22 2.06 Å	0.00
2	C1-Si2-C5-Si6 -25°; Si2-C5-Si6-C7 54°; C5-Si6-C8-Cl9 -58°; C5-Si6-C10-B11 82°; Si6-C10-B11-O12 75°; hydrogen bond O12-H···N22 2.03 Å	1.21
3	C1-Si2-C5-Si6 -49°; Si2-C5-Si6-C7 -42°; C5-Si6-C8-Cl9 -166°; C5-Si6-C10-B11 -163°; Si6-C10-B11-O12 100°	5.52
4	C1-Si2-C5-Si6 -79°; Si2-C5-Si6-C7 -76°; C5-Si6-C8-Cl9 -174°; C5-Si6-C10-B11 65°; Si6-C10-B11-O12 -16°	6.60
5	C1-Si2-C5-Si6 73°; Si2-C5-Si6-C7 70°; C5-Si6-C8-Cl9 -61°; C5-Si6-C10-B11 -163°; Si6-C10-B11-O12 141°	8.25

## C[Si](C)(C)C[Si@@](C)(CCl)c1ccccc1

conformer	shape	relative energy (kcal/mol)
1	C1-Si2-C5-Si6 -46°; Si2-C5-Si6-C7 74°; C5-Si6-C8-Cl9 -59°; C5-Si6-C10-C11 113°	0.00
2	C1-Si2-C5-Si6 45°; Si2-C5-Si6-C7 53°; C5-Si6-C8-Cl9 54°; C5-Si6-C10-C11 -45°	0.60
3	C1-Si2-C5-Si6 -173°; Si2-C5-Si6-C7 69°; C5-Si6-C8-Cl9 54°; C5-Si6-C10-C11 123°	0.61
4	C1-Si2-C5-Si6 -80°; Si2-C5-Si6-C7 52°; C5-Si6-C8-Cl9 -180°; C5-Si6-C10-C11 -42°	0.64
5	C1-Si2-C5-Si6 77°; Si2-C5-Si6-C7 -46°; C5-Si6-C8-Cl9 50°; C5-Si6-C10-C11 153°	0.86